**Bonds broken and formed, computed (gas phase, 298.15 K, bond dissociation enthalpies in kcal/mol, ±0.5 kcal/mol)**

C=CC(=O)OCC(C)=O + CCl -> CC(=O)COC(C)=O + C=CCl; broken C-C in C=CC(=O)OCC(C)=O 106.2, C-Cl in CCl 83.6; formed C-C in CC(=O)COC(C)=O 96.1, C-Cl in C=CCl 94.6; ΔH 189.8 - 190.7 = -0.9 kcal/mol

C=CC(=O)OCC(F)F + C -> CF + C=CC(=O)OCCF; broken F-C in C=CC(=O)OCC(F)F 119.5, C-H in C 104.7; formed F-C in CF 110.3, C-H in C=CC(=O)OCCF 99.4; ΔH 224.2 - 209.7 = 14.5 kcal/mol